Enthalpies of isomers of C7H15NO3Si (computed, isolated molecules, 298.15 K, from a machine-learned potential, ±0.2 kcal/mol):

isomer	enthalpy above the lowest of these (kcal/mol)
C[Si](C)(C)[C@@H](N[C@@H]1CO1)C(=O)O	0.0
C[Si](C)(C)[C@@H](N[C@H]1CO1)C(=O)O	0.1